Computed isomers (isolated molecules, 298.15 K)

C13H13F3O2 (±1.2 kJ/mol)

isomer: ΔH relative to the lowest isomer listed (kJ/mol)
COc1ccc([C@H]2C[C@H]2/C=C\OC(F)(F)F)cc1: 0
COc1ccc([C@H]2C[C@@H]2/C=C\OC(F)(F)F)cc1: 1
COc1ccc([C@H]2C[C@H]2/C=C/OC(F)(F)F)cc1: 4
COc1ccc([C@H]2C[C@@H]2/C=C/OC(F)(F)F)cc1: 4

C17H15Cl (±3 kJ/mol)

Clc1ccc([C@H]2CCC=C2c2ccccc2)cc1: 0
Clc1ccc(/C=C/C=C/Cc2ccccc2)cc1: 56

C11H12O4 (±1 kJ/mol)

C=C(CO/C=C\c1ccco1)OC(C)=O: 0
C=C(CO/C=C/c1ccco1)OC(C)=O: 2

C13H13NO3 (±1.1 kJ/mol)

CC#CCC(=O)O/N=C/c1ccc(OC)cc1: 0
CC#CCC(=O)O/N=C\c1ccc(OC)cc1: 5

C5H10OS (±0.7 kJ/mol)

CS/C=C(\C)CO: 0
CS/C=C(/C)CO: 3

C4H10BrNO2 (±1.5 kJ/mol)

N[C@](O)(CBr)CCO: 0
CO[C@](O)(Br)CCN: 13

C7H10F2O (±0.8 kJ/mol)

C=CCOC/C=C/C(F)F: 0
C=CCOC/C=C\C(F)F: 9

C4H10Si2 (±1.2 kJ/mol)

[SiH3]/C=C/C=C/[SiH3]: 0
C=C([SiH3])/C=C/[SiH3]: 5
C#CC[SiH2]C[SiH3]: 14
CC#CC[SiH2][SiH3]: 48